# Calculated bonds broken and formed (isolated molecules, 298.15 K, bond dissociation enthalpies in kJ/mol, ±3 kJ/mol)

CC(=O)Nc1nc(C(=O)C(=O)OCF)nnc1C(F)(F)F + O -> CC(=O)Nc1nc(C(=O)C(=O)O)nnc1C(F)(F)F + OCF
Broken: C-O in CC(=O)Nc1nc(C(=O)C(=O)OCF)nnc1C(F)(F)F 346, O-H in O 496
Formed: C-O in CC(=O)Nc1nc(C(=O)C(=O)O)nnc1C(F)(F)F 409, O-H in OCF 436
ΔH = 842 - 845 = -3 kJ/mol

O=S(=O)(CCO)NCCc1ccccc1 + BrBr -> O=S(=O)(CBr)NCCc1ccccc1 + OCBr
Broken: C-C in O=S(=O)(CCO)NCCc1ccccc1 382, Br-Br in BrBr 192
Formed: C-Br in O=S(=O)(CBr)NCCc1ccccc1 290, C-Br in OCBr 287
ΔH = 574 - 577 = -3 kJ/mol